**Calculated electron affinities of radicals (gas phase, 298.15 K, ±0.6 kcal/mol)**

radical	anion	electron affinity (kcal/mol)
[CH2]C(=O)N(C)CC(C)C	[CH2-]C(=O)N(C)CC(C)C	37.0
O=C[C]1CC(=O)N(C2CC2)C1	O=C[C-]1CC(=O)N(C2CC2)C1	47.1
O=CC1[CH]C(=O)N(C2CC2)C1	O=CC1[CH-]C(=O)N(C2CC2)C1	47.7
[NH]c1ccc(-c2c[nH]c(=O)nc2N)cc1	[NH-]c1ccc(-c2c[nH]c(=O)nc2N)cc1	51.6
NC(=O)[CH]NS(=O)(=O)CCl	NC(=O)[CH-]NS(=O)(=O)CCl	51.6
CCOc1cccc([N]C(=O)NC2CCCC3CCCC32)c1	CCOc1cccc([N-]C(=O)NC2CCCC3CCCC32)c1	59.2
[O]c1cccc(NC(=O)CC=O)c1	O=CCC(=O)Nc1cccc([O-])c1	59.3
[CH2]C(=O)NCC=CC(=O)CC(=O)O	[CH2-]C(=O)NCC=CC(=O)CC(=O)O	62.5
NC(=O)CNS(=O)(=O)[CH]Cl	NC(=O)CNS(=O)(=O)[CH-]Cl	62.9
CCOc1cccc(NC(=O)[N]C2CCCC3CCCC32)c1	CCOc1cccc(NC(=O)[N-]C2CCCC3CCCC32)c1	65.2
NC1=NC(=O)[N]C=C1c1ccc(N)cc1	Nc1ccc(-c2c[n-]c(=O)nc2N)cc1	67.6
O=CCC(=O)[N]c1cccc(O)c1	O=CCC(=O)[N-]c1cccc(O)c1	73.0
[NH]c1nc(=O)[nH]cc1-c1ccc(N)cc1	[NH-]c1nc(=O)[nH]cc1-c1ccc(N)cc1	73.7
O=C[CH]C(=O)Nc1cccc(O)c1	O=C[CH-]C(=O)Nc1cccc(O)c1	75.3
CC(=O)NCC=CC(=O)[CH]C(=O)O	CC(=O)NCC=CC(=O)[CH-]C(=O)O	81.6
CC(=O)[N]CC=CC(=O)CC(=O)O	CC(=O)[N-]CC=CC(=O)CC(=O)O	86.3
[NH]C(=O)CNS(=O)(=O)CCl	[NH-]C(=O)CNS(=O)(=O)CCl	86.6
NC(=O)C[N]S(=O)(=O)CCl	NC(=O)C[N-]S(=O)(=O)CCl	87.3
CC(=O)NCC=CC(=O)CC([O])=O	CC(=O)NCC=CC(=O)CC(=O)[O-]	97.8